Heats of reaction (computed, gas phase, 298.15 K, ±0.8 kcal/mol)

reaction	ΔH (kcal/mol)
COc1cc2cccc(Cl)c2[nH]1 + O[N+](=O)[O-] = COc1[nH]c2c(Cl)cccc2c1[N+](=O)[O-] + O	-26.9
COc1cc2cccc(Cl)c2[nH]1 + ClCl = COc1cc2c(Cl)ccc(Cl)c2[nH]1 + Cl	-30.0
COc1c[nH]c(N)n1 + O[N+](=O)[O-] = COc1nc(N)[nH]c1[N+](=O)[O-] + O	-32.0
COc1c[nH]c(N)n1 + ClCl = Nc1nc(OCCl)c[nH]1 + Cl	-31.4
O=C(Cc1cccs1)SCOc1ccccc1 + ClCl = O=C(Cc1cccs1)SC(Cl)Oc1ccccc1 + Cl	-26.2
O=C(Cc1cccs1)SCOc1ccccc1 + C = CCc1cccs1 + O=CSCOc1ccccc1	12.4
O=S(=O)(CC1CC1)NCC1CC1 + ClCl = O=S(=O)(CC1CC1Cl)NCC1CC1 + Cl	-27.8
O=S(=O)(CC1CC1)NCC1CC1 + C = CC1CC1 + CNS(=O)(=O)CC1CC1	5.5
CCc1c[nH]c2cc(OC)ccc12 + O[N+](=O)[O-] = CCc1c[nH]c2c([N+](=O)[O-])c(OC)ccc12 + O	-27.9
CCc1c[nH]c2cc(OC)ccc12 + ClCl = CCc1c[nH]c2cc(OCCl)ccc12 + Cl	-30.7
CC(=O)NCC(C(=O)NCCO)C(C)(C)C = CC(=O)NCC(C(=O)NCC=O)C(C)(C)C + [H][H]	18.8
CC(=O)NCC(C(=O)NCCO)C(C)(C)C + C = CC(=O)NCCC(=O)NCCO + CC(C)(C)C	-0.1